## Conformers (computed, isolated molecules, atoms numbered as in the SMILES, hydrogens last, ±0.1 kcal/mol)

### CCc1ccc2ccc(C)cc2n1

{"conformer": "1", "shape": "C1-C2-C3-C4 85°", "delta_e_kcal_per_mol": 0.00}
{"conformer": "2", "shape": "C1-C2-C3-C4 -95°", "delta_e_kcal_per_mol": 0.02}

### CCc1ccc2ccc(C)nc2c1

{"conformer": "1", "shape": "C1-C2-C3-C4 75°", "delta_e_kcal_per_mol": 0.00}
{"conformer": "2", "shape": "C1-C2-C3-C4 180°", "delta_e_kcal_per_mol": 0.41}

### CCc1ccc2ccc(C3CC3)cc2n1

{"conformer": "1", "shape": "C1-C2-C3-C4 87°; C8-C9-C10-C11 35°", "delta_e_kcal_per_mol": 0.00}
{"conformer": "2", "shape": "C1-C2-C3-C4 -79°; C8-C9-C10-C11 146°", "delta_e_kcal_per_mol": 0.21}
{"conformer": "3", "shape": "C1-C2-C3-C4 -85°; C8-C9-C10-C11 -93°", "delta_e_kcal_per_mol": 0.84}
{"conformer": "4", "shape": "C1-C2-C3-C4 92°; C8-C9-C10-C11 -94°", "delta_e_kcal_per_mol": 0.84}
{"conformer": "5", "shape": "C1-C2-C3-C4 -95°; C8-C9-C10-C11 -150°", "delta_e_kcal_per_mol": 0.88}

### CCc1ccc2ccc(C3CC3)nc2c1

{"conformer": "1", "shape": "C1-C2-C3-C4 -79°; C8-C9-C10-C11 -147°", "delta_e_kcal_per_mol": 0.00}
{"conformer": "2", "shape": "C1-C2-C3-C4 -69°; C8-C9-C10-C11 -143°", "delta_e_kcal_per_mol": 0.02}
{"conformer": "3", "shape": "C1-C2-C3-C4 -75°; C8-C9-C10-C11 36°", "delta_e_kcal_per_mol": 1.50}
{"conformer": "4", "shape": "C1-C2-C3-C4 179°; C8-C9-C10-C11 -36°", "delta_e_kcal_per_mol": 1.91}

### CCc1ccc2ccc(C=O)nc2c1

{"conformer": "1", "shape": "C1-C2-C3-C4 74°; C8-C9-C10-O11 -1°", "delta_e_kcal_per_mol": 0.00}
{"conformer": "2", "shape": "C1-C2-C3-C4 -179°; C8-C9-C10-O11 0°", "delta_e_kcal_per_mol": 0.34}
{"conformer": "3", "shape": "C1-C2-C3-C4 76°; C8-C9-C10-O11 -180°", "delta_e_kcal_per_mol": 4.98}
{"conformer": "4", "shape": "C1-C2-C3-C4 180°; C8-C9-C10-O11 -180°", "delta_e_kcal_per_mol": 5.28}

### CCc1ccc2ccc(CN)nc2c1

{"conformer": "1", "shape": "C1-C2-C3-C4 71°; C8-C9-C10-N11 -177°; C9-C10-N11-H26 58°", "delta_e_kcal_per_mol": 0.00}
{"conformer": "2", "shape": "C1-C2-C3-C4 -72°; C8-C9-C10-N11 158°; C9-C10-N11-H26 48°", "delta_e_kcal_per_mol": 0.02}
{"conformer": "3", "shape": "C1-C2-C3-C4 -78°; C8-C9-C10-N11 -153°; C9-C10-N11-H26 -47°", "delta_e_kcal_per_mol": 0.06}
{"conformer": "4", "shape": "C1-C2-C3-C4 -179°; C8-C9-C10-N11 179°; C9-C10-N11-H26 -59°", "delta_e_kcal_per_mol": 0.40}
{"conformer": "5", "shape": "C1-C2-C3-C4 79°; C8-C9-C10-N11 47°; C9-C10-N11-H26 -173°", "delta_e_kcal_per_mol": 0.46}